Enthalpies of homolysis, calculated (gas phase, 298.15 K, some bonds left out, from a machine-learned potential, ±2 kJ/mol)

**CC(C)(C)CC(O)S(C)(=O)=O**

bond: radicals formed, enthalpy of homolysis (kJ/mol)
C-C: [CH3] + C[C](C)CC(O)S(C)(=O)=O, 361.1
C-C: C[C](C)C + [CH2]C(O)S(C)(=O)=O, 358.1
C-C: [CH2]C(C)(C)C + CS(=O)(=O)[CH]O, 358.3
C-O: CC(C)(C)C[CH]S(C)(=O)=O + [OH], 397.0
C-S: CC(C)(C)C[CH]O + C[S](=O)=O, 289.0
C-S: CC(C)(C)CC(O)[S](=O)=O + [CH3], 296.9
C-H: [CH2]C(C)(C)CC(O)S(C)(=O)=O + [H], 428.1
C-H: CC(C)(C)[CH]C(O)S(C)(=O)=O + [H], 413.9
C-H: CC(C)(C)C[C](O)S(C)(=O)=O + [H], 379.8
C-H: [CH2]S(=O)(=O)C(O)CC(C)(C)C + [H], 438.2

**Sc1cccc(C=CCCc2ccccc2)c1**

C-S: [SH] + [c]1cccc(C=CCCc2ccccc2)c1, 368.9
C-C: Sc1c[c]ccc1 + [CH]=CCCc1ccccc1, 492.0
C-C: [CH]=Cc1cccc(S)c1 + [CH2]Cc1ccccc1, 428.5
C-C: [CH2]C=Cc1cccc(S)c1 + [CH2]c1ccccc1, 248.7
C-C: [CH2]CC=Cc1cccc(S)c1 + [c]1ccccc1, 434.9
S-H: [S]c1cccc(C=CCCc2ccccc2)c1 + [H], 338.0
C-H: Sc1[c]ccc(C=CCCc2ccccc2)c1 + [H], 474.7
C-H: Sc1c[c]cc(C=CCCc2ccccc2)c1 + [H], 470.6
C-H: Sc1cc[c]c(C=CCCc2ccccc2)c1 + [H], 474.5
C-H: Sc1cccc([C]=CCCc2ccccc2)c1 + [H], 426.6
C-H: Sc1cccc(C=[C]CCc2ccccc2)c1 + [H], 448.9
C-H: Sc1cccc(C=C[CH]Cc2ccccc2)c1 + [H], 345.5
C-H: Sc1cccc(C=CC[CH]c2ccccc2)c1 + [H], 373.7
C-H: Sc1cccc(C=CCCc2[c]cccc2)c1 + [H], 471.1
C-H: Sc1cccc(C=CCCc2c[c]ccc2)c1 + [H], 471.4
C-H: Sc1cccc(C=CCCc2cc[c]cc2)c1 + [H], 472.9
C-H: Sc1[c]c(C=CCCc2ccccc2)ccc1 + [H], 469.7

**O=C=C(CC1CCC1)c1ccco1**

C-C: O=C=[C]c1ccco1 + [CH2]C1CCC1, 328.3
C-C: [CH2]C(=C=O)c1ccco1 + [CH]1CCC1, 340.4
C-C: O=C=[C]CC1CCC1 + [c]1ccco1, 476.3
C-H: O=C=C([CH]C1CCC1)c1ccco1 + [H], 382.0
C-H: O=C=C(C[C]1CCC1)c1ccco1 + [H], 412.8
C-H: O=C=C(CC1[CH]CC1)c1ccco1 + [H], 419.7
C-H: O=C=C(CC1C[CH]C1)c1ccco1 + [H], 418.1
C-H: O=C=C(CC1CCC1)c1[c]cco1 + [H], 503.1
C-H: O=C=C(CC1CCC1)c1c[c]co1 + [H], 501.2
C-H: O=C=C(CC1CCC1)c1cc[c]o1 + [H], 503.6

**C#CC1CCCCC1C(C)=O**

C-C: [C]#C + CC(=O)C1[CH]CCCC1, 521.6
C-C: C#CC1[CH]CCCC1 + C[C]=O, 348.8
C-C: C#CC1CCCCC1[C]=O + [CH3], 354.4
C-H: [C]#CC1CCCCC1C(C)=O + [H], 556.0
C-H: C#C[C]1CCCCC1C(C)=O + [H], 365.6
C-H: C#CC1[CH]CCCC1C(C)=O + [H], 417.7
C-H: C#CC1C[CH]CCC1C(C)=O + [H], 415.4
C-H: C#CC1CC[CH]CC1C(C)=O + [H], 414.8
C-H: C#CC1CCC[CH]C1C(C)=O + [H], 417.4
C-H: C#CC1CCCC[C]1C(C)=O + [H], 378.1
C-H: C#CC1CCCCC1C([CH2])=O + [H], 402.3

**COc1cccc(NC(=O)CCN)c1**

C-O: [CH3] + NCCC(=O)Nc1cccc([O])c1, 268.5
C-O: C[O] + NCCC(=O)Nc1c[c]ccc1, 424.2
C-N: COc1c[c]ccc1 + [NH]C(=O)CCN, 467.1
C-N: COc1cccc([NH])c1 + NCC[C]=O, 355.1
C-C: COc1cccc(N[C]=O)c1 + [CH2]CN, 376.7
C-C: [CH2]C(=O)Nc1cccc(OC)c1 + [CH2]N, 337.8
C-N: [CH2]CC(=O)Nc1cccc(OC)c1 + [NH2], 369.2
C-H: [CH2]Oc1cccc(NC(=O)CCN)c1 + [H], 405.6
C-H: COc1[c]ccc(NC(=O)CCN)c1 + [H], 473.2
C-H: COc1c[c]cc(NC(=O)CCN)c1 + [H], 467.1
C-H: COc1cc[c]c(NC(=O)CCN)c1 + [H], 474.1
N-H: COc1cccc([N]C(=O)CCN)c1 + [H], 407.3
C-H: COc1cccc(NC(=O)[CH]CN)c1 + [H], 400.5
C-H: COc1cccc(NC(=O)C[CH]N)c1 + [H], 387.3
N-H: COc1cccc(NC(=O)CC[NH])c1 + [H], 421.3
C-H: COc1[c]c(NC(=O)CCN)ccc1 + [H], 466.7

**CC(C)(C)c1ccc2nc(S(C)(=O)=O)[nH]c2c1**

C-C: [CH3] + C[C](C)c1ccc2nc(S(C)(=O)=O)[nH]c2c1, 316.6
C-C: C[C](C)C + CS(=O)(=O)c1nc2cc[c]cc2[nH]1, 414.6
C-S: CC(C)(C)c1ccc2n[c][nH]c2c1 + C[S](=O)=O, 349.9
C-S: CC(C)(C)c1ccc2nc([S](=O)=O)[nH]c2c1 + [CH3], 310.6
C-H: [CH2]C(C)(C)c1ccc2nc(S(C)(=O)=O)[nH]c2c1 + [H], 428.4
C-H: CC(C)(C)c1[c]cc2nc(S(C)(=O)=O)[nH]c2c1 + [H], 467.9
C-H: CC(C)(C)c1c[c]c2nc(S(C)(=O)=O)[nH]c2c1 + [H], 479.4
C-H: [CH2]S(=O)(=O)c1nc2ccc(C(C)(C)C)cc2[nH]1 + [H], 438.1
N-H: CC(C)(C)c1ccc2c(c1)[N]C(S(C)(=O)=O)=N2 + [H], 428.1
C-H: CC(C)(C)c1[c]c2[nH]c(S(C)(=O)=O)nc2cc1 + [H], 472.0

**O=Cc1ccc(ON=O)o1**

C-C: [CH]=O + O=NOc1cc[c]o1, 446.1
C-O: O=Cc1cc[c]o1 + [O]N=O, 333.6
N-O: [O]c1ccc(C=O)o1 + [N]=O, -1.7
C-H: O=[C]c1ccc(ON=O)o1 + [H], 381.4
C-H: O=Cc1[c]cc(ON=O)o1 + [H], 504.2
C-H: O=Cc1c[c]c(ON=O)o1 + [H], 506.6

**COC(O)(Cc1ccc(C)cc1)S(C)=O**

C-O: C[O] + Cc1ccc(C[C](O)S(C)=O)cc1, 356.6
C-O: CO[C](Cc1ccc(C)cc1)S(C)=O + [OH], 425.1
C-C: CO[C](O)S(C)=O + [CH2]c1ccc(C)cc1, 316.4
C-C: [CH2]C(O)(OC)S(C)=O + Cc1cc[c]cc1, 430.7
C-C: COC(O)(Cc1cc[c]cc1)S(C)=O + [CH3], 433.3
C-S: CO[C](O)Cc1ccc(C)cc1 + C[S]=O, 225.5
C-S: COC(O)(Cc1ccc(C)cc1)[S]=O + [CH3], 233.9
C-H: COC(O)([CH]c1ccc(C)cc1)S(C)=O + [H], 368.4
C-H: COC(O)(Cc1[c]cc(C)cc1)S(C)=O + [H], 471.5
C-H: COC(O)(Cc1c[c]c(C)cc1)S(C)=O + [H], 471.3
C-H: [CH2]c1ccc(CC(O)(OC)S(C)=O)cc1 + [H], 374.6
C-H: [CH2]S(=O)C(O)(Cc1ccc(C)cc1)OC + [H], 417.4